**Reaction enthalpies from bond strengths (computed, gas phase, 298.15 K, bond dissociation enthalpies in kJ/mol, machine-learned potential, ±3 kJ/mol)**

COCC=CC(=O)CCc1ccccc1 + chlorine (ClCl) → COCC=CCl + O=C(Cl)CCc1ccccc1: ΔH -103.3 kJ/mol
  broken: C-C in COCC=CC(=O)CCc1ccccc1 406.3, Cl-Cl in chlorine (ClCl) 242.0
  formed: C-Cl in COCC=CCl 398.3, C-Cl in O=C(Cl)CCc1ccccc1 353.3